Relaxed molecules, computed positions (Å). Atoms in no particular order

C1: at (0.087, -1.214, -1.646)
H2: at (0.864, 0.743, -1.337)
C3: at (-0.603, 0.352, 0.166)
C4: at (0.535, -0.113, -0.737)
H5: at (-1.463, 0.659, -0.434)
O6: at (0.946, 1.843, 1.196)
H7: at (-2.089, 2.513, 1.180)
H8: at (-1.784, 1.417, 2.514)
H9: at (-0.919, 2.971, 2.447)
H10: at (-0.941, -0.484, 0.785)
O11: at (1.632, -0.565, 0.052)
H12: at (1.864, -2.321, -0.357)
H13: at (-0.702, -0.964, -2.343)
H14: at (1.905, 0.192, 0.583)
C15: at (0.546, -2.469, -1.685)
O16: at (1.522, -3.020, -0.933)
C17: at (-1.316, 2.151, 1.857)
C18: at (-0.212, 1.490, 1.080)
H19: at (0.130, -3.179, -2.386)

SMILES: CC(=O)C[C@@H](O)/C=C\O


C1: at (-0.447, -1.751, -0.067)
H2: at (-1.013, 1.404, -2.287)
H3: at (2.295, 0.142, 0.149)
C4: at (0.423, -2.284, 1.062)
H5: at (0.686, -2.871, -1.491)
H6: at (0.414, -1.799, 3.111)
O7: at (-1.283, 0.166, 2.812)
C8: at (-0.005, 1.502, -1.883)
C9: at (1.792, 1.016, 0.567)
H10: at (0.325, 2.527, -2.064)
H11: at (-1.304, -2.431, -0.101)
Si12: at (0.037, 1.209, -0.042)
H13: at (-1.828, 2.750, 0.450)
H14: at (1.111, -1.170, -1.469)
H15: at (-0.268, 3.557, 0.592)
C16: at (0.275, -1.866, -1.406)
H17: at (2.380, 1.894, 0.291)
H18: at (1.823, 0.930, 1.654)
C19: at (-0.804, 2.632, 0.809)
H20: at (0.646, 0.845, -2.457)
C21: at (-0.931, -0.381, 0.447)
H22: at (-1.977, -0.189, 0.204)
N23: at (-1.383, -1.430, -3.381)
C24: at (-0.634, -1.626, -2.523)
O25: at (1.240, -3.168, 0.999)
H26: at (-0.842, 2.494, 1.887)
N27: at (0.068, -1.580, 2.191)
C28: at (-0.799, -0.519, 1.946)

SMILES: C[Si](C)(C)[C@@H]1C(=O)NC(=O)[C@@H]1CC#N


C1: at (-1.043, 1.862, -1.428)
H2: at (-1.426, 2.845, -1.153)
H3: at (2.242, -3.048, -0.231)
F4: at (3.497, -0.780, -2.511)
C5: at (1.182, 0.481, 0.918)
H6: at (2.858, 1.187, -0.219)
C7: at (1.947, -2.062, 0.095)
C8: at (-1.822, 1.276, -2.624)
H9: at (-3.179, -0.361, -1.813)
C10: at (-1.705, 0.596, 2.018)
H11: at (0.042, 1.897, -1.480)
C12: at (0.845, -1.900, 0.926)
H13: at (-1.056, -0.126, -0.553)
H14: at (-2.857, 1.899, 0.898)
C15: at (2.667, -0.949, -0.317)
C16: at (-2.099, 1.122, 0.846)
H17: at (-2.234, 1.969, -3.354)
C18: at (-0.706, -0.457, 2.260)
C19: at (-1.681, 0.764, -0.534)
H20: at (0.879, 1.469, 1.235)
H21: at (-1.235, 0.518, -3.141)
H22: at (-1.624, -1.101, 4.051)
H23: at (0.273, -2.762, 1.238)
H24: at (-0.064, -1.980, 3.583)
C25: at (2.287, 0.325, 0.098)
C26: at (-0.804, -1.226, 3.357)
C27: at (3.830, -1.095, -1.249)
F28: at (4.843, -0.288, -0.911)
C29: at (0.448, -0.630, 1.345)
H30: at (-3.620, 1.305, -1.382)
H31: at (-2.198, 0.960, 2.913)
C32: at (-2.791, 0.634, -1.608)
F33: at (4.305, -2.344, -1.275)

SMILES: C=C(/C=C\C1CCC1)c1ccc(C(F)(F)F)cc1


H1: at (0.233, 1.457, -1.401)
H2: at (0.948, -0.341, 4.239)
H3: at (-2.632, -2.466, -2.859)
C4: at (-0.038, -0.512, 2.343)
H5: at (2.846, 1.531, -2.097)
C6: at (1.836, 0.160, -0.725)
C7: at (-1.177, -0.598, 0.123)
H8: at (1.017, 0.796, -3.656)
H9: at (-0.006, -1.593, 2.334)
H10: at (-0.138, 3.345, 2.349)
N11: at (-1.208, -1.131, -2.219)
H12: at (-3.588, -2.871, -0.600)
C13: at (0.476, 1.585, 3.414)
H14: at (3.458, -0.123, -2.277)
C15: at (0.506, 0.403, -1.489)
H16: at (2.039, 0.774, 0.149)
C17: at (-0.606, 0.162, 1.261)
H18: at (1.931, -0.892, -0.454)
C19: at (2.582, 0.475, -2.039)
C20: at (-2.227, -1.485, 0.339)
C21: at (-2.232, -1.958, -1.991)
H22: at (-1.098, 2.089, 0.455)
H23: at (1.211, -0.873, -3.099)
C24: at (-2.768, -2.181, -0.733)
C25: at (0.503, 0.195, 3.411)
C26: at (-0.680, -0.466, -1.187)
H27: at (-2.620, -1.611, 1.339)
H28: at (0.899, 2.134, 4.243)
C29: at (-0.639, 1.558, 1.279)
C30: at (-0.102, 2.264, 2.347)
C31: at (1.275, 0.173, -2.805)

SMILES: c1ccc(-c2cccnc2C2CCC2)cc1


C1: at (1.011, 0.070, 1.565)
H2: at (-0.466, 3.354, -1.582)
C3: at (0.995, -0.046, 0.236)
H4: at (-1.050, -0.527, 1.947)
H5: at (-1.110, -0.006, -0.234)
C6: at (-0.186, -0.078, 2.434)
C7: at (-0.120, 1.396, -2.160)
F8: at (-0.567, 1.141, 2.914)
H9: at (-0.514, 2.130, -0.197)
H10: at (-1.414, -2.629, -1.716)
F11: at (0.121, -0.841, 3.517)
O12: at (0.011, 0.055, -1.966)
C13: at (-0.387, 2.332, -1.249)
C14: at (-0.174, -0.414, -0.629)
H15: at (0.953, -2.851, -1.244)
H16: at (1.927, 0.312, 2.086)
H17: at (0.022, 1.632, -3.204)
H18: at (-0.642, -2.822, 0.570)
H19: at (1.920, 0.092, -0.312)
Si20: at (-0.330, -2.300, -0.776)

SMILES: C=CO[C@@H]([SiH3])/C=C\C(F)F


F1: at (1.971, 2.799, 0.970)
C2: at (0.107, -1.316, 0.724)
O3: at (-1.120, -0.542, -1.120)
H4: at (-0.701, -1.965, 1.048)
H5: at (0.168, -2.157, -1.250)
C6: at (0.938, 2.125, 1.438)
H7: at (0.950, -0.568, -1.106)
Br8: at (1.748, -2.226, 1.234)
H9: at (-0.992, 0.433, 1.192)
F10: at (0.951, 2.202, 2.774)
C11: at (0.095, -1.170, -0.783)
C12: at (-0.027, -0.001, 1.449)
F13: at (-0.182, 2.738, 1.033)
H14: at (-0.405, 0.327, -2.859)
H15: at (0.053, -0.141, 2.526)
O16: at (1.021, 0.865, 0.996)
H17: at (-2.169, 0.173, -2.691)
H18: at (-1.185, -1.260, -3.063)
C19: at (-1.218, -0.317, -2.511)

SMILES: COC[C@@H](Br)COC(F)(F)F


C1: at (-1.050, 3.235, -3.610)
C2: at (-1.905, 1.215, -0.725)
H3: at (1.193, -0.929, 0.447)
C4: at (0.696, -3.608, 0.364)
H5: at (-1.960, 0.183, 1.143)
H6: at (2.454, 0.886, 1.714)
H7: at (1.365, -4.451, 0.479)
C8: at (0.512, 2.244, 0.144)
H9: at (-1.655, 3.334, -4.505)
H10: at (0.639, -0.860, 3.501)
C11: at (0.328, 0.987, 2.318)
C12: at (-0.594, -3.924, -0.354)
C13: at (-1.406, 0.870, 0.517)
C14: at (-0.184, 1.379, 0.976)
C15: at (0.682, -2.661, 1.502)
O16: at (-1.760, 2.362, -2.754)
H17: at (2.206, 1.093, 3.508)
C18: at (0.871, -0.416, 2.544)
H19: at (-0.766, -4.942, -0.669)
H20: at (-2.845, 0.818, -1.083)
C21: at (0.934, -1.353, 1.411)
H22: at (0.301, -2.082, -1.200)
C23: at (0.484, -3.134, -1.044)
H24: at (1.045, -3.620, -1.828)
H25: at (-0.235, 1.385, 3.153)
C26: at (0.026, 2.603, -1.115)
H27: at (-1.472, -3.381, -0.036)
H28: at (-0.074, 2.825, -3.872)
H29: at (0.434, -3.082, 2.473)
H30: at (-0.918, 4.217, -3.151)
H31: at (1.457, 2.654, 0.475)
C32: at (-1.189, 2.085, -1.550)
C33: at (1.791, 0.783, 2.561)
H34: at (0.598, 3.279, -1.732)

SMILES: COc1ccc([C@@H]2C[C@@H]2/C=C/C2CC2)cc1